Conformers (calculated, isolated molecules, atoms numbered as in the SMILES, hydrogens last, ±0.4 kJ/mol)

**O=C(N[C@@H]1CCC[C@@H]2CCC[C@H]2N1)c1cnccn1**

conformer,shape,relative energy (kJ/mol)
1,O1-C2-N3-C4 0°; C2-N3-C4-C5 -169°; O1-C2-C14-C15 2°,0.00
2,O1-C2-N3-C4 1°; C2-N3-C4-C5 -81°; O1-C2-C14-C15 -2°,1.32
3,O1-C2-N3-C4 6°; C2-N3-C4-C5 -75°; O1-C2-C14-C15 2°,1.83
4,O1-C2-N3-C4 1°; C2-N3-C4-C5 -77°; O1-C2-C14-C15 1°,2.42
5,O1-C2-N3-C4 -1°; C2-N3-C4-C5 -81°; O1-C2-C14-C15 -1°,6.93

**O=C(N[C@@H]1CCC[C@H]2CCC[C@@H]2N1)c1cnccn1**

conformer,shape,relative energy (kJ/mol)
1,O1-C2-N3-C4 0°; C2-N3-C4-C5 -81°; O1-C2-C14-C15 -2°,0.00
2,O1-C2-N3-C4 6°; C2-N3-C4-C5 -169°; O1-C2-C14-C15 3°,1.40
3,O1-C2-N3-C4 -2°; C2-N3-C4-C5 -84°; O1-C2-C14-C15 -2°,4.01
4,O1-C2-N3-C4 -6°; C2-N3-C4-C5 -84°; O1-C2-C14-C15 -3°,10.56

**O=C(N[C@@H]1CCC[C@@H]2CCC[C@@H]2S1)n1ccnc1**

conformer,shape,relative energy (kJ/mol)
1,O1-C2-N3-C4 -2°; C2-N3-C4-C5 -78°; O1-C2-N14-C15 -168°,0.00
2,O1-C2-N3-C4 -1°; C2-N3-C4-C5 -79°; O1-C2-N14-C15 11°,0.59
3,O1-C2-N3-C4 9°; C2-N3-C4-C5 -153°; O1-C2-N14-C15 168°,4.16
4,O1-C2-N3-C4 10°; C2-N3-C4-C5 -149°; O1-C2-N14-C15 -168°,5.38

**O=C(N[C@@H]1CCC[C@@H]2CCC[C@H]2S1)n1ccnc1**

conformer,shape,relative energy (kJ/mol)
1,O1-C2-N3-C4 6°; C2-N3-C4-C5 -80°; O1-C2-N14-C15 173°,0.00
2,O1-C2-N3-C4 6°; C2-N3-C4-C5 -81°; O1-C2-N14-C15 -12°,0.37
3,O1-C2-N3-C4 -7°; C2-N3-C4-C5 68°; O1-C2-N14-C15 15°,3.53
4,O1-C2-N3-C4 7°; C2-N3-C4-C5 -74°; O1-C2-N14-C15 170°,4.34
5,O1-C2-N3-C4 7°; C2-N3-C4-C5 -75°; O1-C2-N14-C15 170°,4.40

**O=C(N[C@@H]1CCC[C@H]2CCC[C@H]2S1)n1ccnc1**

conformer,shape,relative energy (kJ/mol)
1,O1-C2-N3-C4 6°; C2-N3-C4-C5 -80°; O1-C2-N14-C15 171°,0.00
2,O1-C2-N3-C4 7°; C2-N3-C4-C5 -80°; O1-C2-N14-C15 -6°,0.50
3,O1-C2-N3-C4 -8°; C2-N3-C4-C5 65°; O1-C2-N14-C15 -167°,5.31
4,O1-C2-N3-C4 -8°; C2-N3-C4-C5 64°; O1-C2-N14-C15 14°,5.75
5,O1-C2-N3-C4 8°; C2-N3-C4-C5 -75°; O1-C2-N14-C15 167°,6.79

**O=C(N[C@@H]1CCC[C@H]2CCCCN[C@@H]21)c1nnsn1**

conformer,shape,relative energy (kJ/mol)
1,O1-C2-N3-C4 2°; C2-N3-C4-C5 -83°; O1-C2-C15-N16 -178°; N3 on C4 axial; C9 on C8 equatorial; N13 on C14 equatorial,0.00
2,O1-C2-N3-C4 2°; C2-N3-C4-C5 -90°; O1-C2-C15-N16 0°; N3 on C4 axial; C9 on C8 equatorial; N13 on C14 equatorial,5.31
3,O1-C2-N3-C4 -1°; C2-N3-C4-C5 -79°; O1-C2-C15-N16 179°,6.29
4,O1-C2-N3-C4 7°; C2-N3-C4-C5 -144°; O1-C2-C15-N16 -178°; N3 on C4 axial; C9 on C8 equatorial; N13 on C14 equatorial,9.16
5,O1-C2-N3-C4 9°; C2-N3-C4-C5 -144°; O1-C2-C15-N16 4°; N3 on C4 axial; C9 on C8 equatorial; N13 on C14 equatorial,13.78